# Calculated geometry and vibrations (isolated molecules, Å, at the energy minimum)

## C=CCCOCOCC(F)F, C7H12F2O2

Frequencies (harmonic, cm-1): 40, 55, 58, 83, 111, 123, 170, 243, 266, 296, 369, 398, 441, 487, 506, 570, 627, 669, 849, 878, 905, 939, 971, 990, 1019, 1034, 1070, 1105, 1113, 1136, 1158, 1180, 1184, 1214, 1265, 1280, 1315, 1326, 1349, 1360, 1364, 1421, 1427, 1447, 1458, 1459, 1480, 1486, 1516, 1528, 1698, 3009, 3030, 3032, 3035, 3063, 3091, 3093, 3121, 3140, 3149, 3154, 3235
Zero-point energy: 5.182 eV
Entropy at 298.15 K (vibrations below 60 cm^-1 counted as 60): 459.4 J/(mol K)
Rotational constants (GHz): 1.252, 0.840, 0.589

23
C=CCCOCOCC(F)F
C -1.394 0.725 -1.607
H -1.755 -1.927 -2.260
H 1.936 -0.080 2.926
H -2.374 -0.154 0.159
H 2.221 1.900 -0.491
C 1.729 -0.267 1.874
H 2.774 0.191 -0.403
F 0.430 -2.059 2.573
C -0.221 1.357 -0.887
H -2.574 -2.423 -0.678
C -2.009 -0.399 -0.833
H -0.498 1.635 0.133
H 0.075 -1.236 0.787
C 0.379 -0.946 1.788
O 0.848 0.415 -0.859
F -0.579 -0.132 2.304
O 1.775 0.976 1.213
C 1.965 0.887 -0.172
H -2.139 1.508 -1.768
H 2.484 -0.953 1.477
H 0.113 2.258 -1.412
C -2.118 -1.649 -1.279
H -1.068 0.374 -2.587

## COc1ccc(CSSCOC(C)=O)cc1, C11H14O3S2

Frequencies (harmonic, cm-1): 22, 28, 41, 56, 60, 72, 89, 101, 118, 168, 177, 230, 251, 278, 328, 344, 370, 380, 424, 446, 468, 520, 528, 556, 605, 645, 657, 672, 716, 746, 756, 826, 832, 844, 850, 891, 949, 966, 976, 1006, 1031, 1065, 1073, 1081, 1121, 1159, 1183, 1196, 1214, 1230, 1256, 1262, 1289, 1296, 1338, 1348, 1355, 1410, 1450, 1454, 1467, 1480, 1480, 1487, 1507, 1518, 1554, 1628, 1662, 1806, 3023, 3054, 3066, 3088, 3091, 3120, 3142, 3161, 3176, 3179, 3184, 3184, 3206, 3220
Zero-point energy: 6.403 eV
Entropy at 298.15 K (vibrations below 60 cm^-1 counted as 60): 569.1 J/(mol K)
Rotational constants (GHz): 0.551, 0.267, 0.209

30
COc1ccc(CSSCOC(C)=O)cc1
H 1.628 -0.565 2.914
C -1.073 0.967 -0.808
S -2.975 -1.129 0.200
O -1.700 2.141 -0.308
C -1.809 -2.525 0.439
S -2.253 -0.232 -1.475
C 2.195 -1.045 0.909
H 4.566 -1.550 -0.241
C 0.022 -1.510 1.838
H -1.904 -3.196 -0.412
H 3.963 0.037 -0.781
H -0.670 -1.454 2.669
H -2.185 4.639 0.137
H -2.198 -3.029 1.326
H 2.472 -1.659 -1.140
O -1.880 2.877 -2.427
H -3.714 3.822 -0.147
C -2.808 4.185 -0.629
H -0.540 0.528 0.028
C 1.799 -1.609 -0.298
C 0.505 -2.119 -0.425
C 4.343 -0.529 0.072
C -2.091 3.028 -1.253
H 5.246 -0.058 0.446
H -0.400 1.214 -1.626
H 0.199 -2.546 -1.371
C -0.398 -2.074 0.628
O 3.422 -0.513 1.146
C 1.299 -1.003 1.983
H -3.058 4.910 -1.395

## CC(=O)/N=C/S, C3H5NOS

Frequencies (harmonic, cm-1): 86, 124, 158, 184, 330, 418, 438, 593, 616, 801, 861, 965, 1004, 1026, 1069, 1240, 1346, 1404, 1474, 1482, 1619, 1768, 2697, 3057, 3088, 3129, 3175
Zero-point energy: 2.117 eV
Entropy at 298.15 K (vibrations below 60 cm^-1 counted as 60): 350.1 J/(mol K)
Rotational constants (GHz): 9.341, 1.321, 1.179

11
CC(=O)/N=C/S
H 1.278 -0.126 1.729
C 0.373 -0.667 1.450
N -0.174 -0.545 0.305
S -0.237 -1.701 2.699
H 0.182 1.682 -2.191
C 0.526 0.320 -0.591
H -1.257 -2.172 1.970
H -0.864 0.237 -2.188
H -1.173 1.521 -1.037
O 1.727 0.454 -0.575
C -0.383 0.995 -1.571

## CC(=O)/N=C\S, C3H5NOS

Frequencies (harmonic, cm-1): 37, 128, 187, 341, 352, 482, 518, 646, 699, 741, 905, 908, 1009, 1055, 1070, 1251, 1371, 1407, 1474, 1481, 1578, 1740, 2656, 3057, 3129, 3160, 3175
Zero-point energy: 2.142 eV
Entropy at 298.15 K (vibrations below 60 cm^-1 counted as 60): 342.3 J/(mol K)
Rotational constants (GHz): 7.756, 1.904, 1.543

11
CC(=O)/N=C\S
H -1.337 1.437 1.727
H 1.135 -2.068 -1.481
H 0.936 -2.293 0.280
C -0.698 1.180 0.891
C 0.499 -1.871 -0.625
H -0.476 -2.339 -0.754
O 0.839 0.437 -1.154
N -0.517 -0.066 0.651
S -0.045 2.556 0.041
C 0.319 -0.397 -0.441
H -0.654 3.424 0.866

## CS[C@H]1CCC=C[C@H]1CC(C)=O, C10H16OS

Frequencies (harmonic, cm-1): 64, 80, 100, 125, 146, 158, 170, 180, 199, 248, 264, 318, 354, 380, 443, 476, 508, 569, 596, 692, 718, 741, 808, 818, 848, 890, 912, 947, 968, 988, 994, 998, 1007, 1030, 1038, 1083, 1099, 1132, 1170, 1190, 1214, 1217, 1266, 1276, 1294, 1332, 1361, 1366, 1377, 1379, 1389, 1402, 1425, 1459, 1472, 1476, 1484, 1488, 1497, 1503, 1703, 1766, 3019, 3023, 3026, 3041, 3041, 3044, 3050, 3066, 3089, 3095, 3115, 3136, 3146, 3150, 3160, 3171
Zero-point energy: 6.569 eV
Entropy at 298.15 K (vibrations below 60 cm^-1 counted as 60): 471.8 J/(mol K)
Rotational constants (GHz): 1.154, 0.639, 0.511

28
CS[C@H]1CCC=C[C@H]1CC(C)=O
H -0.482 2.797 1.100
H -2.142 -1.788 0.685
H 2.139 0.117 -0.498
C -1.698 -0.046 -1.577
C -1.540 -0.538 -2.989
H -1.338 0.505 0.919
C 0.200 1.955 1.050
C -1.347 -2.507 0.869
H -1.650 -3.477 0.480
C 0.566 -0.496 0.838
H -1.364 0.308 -3.656
C 2.476 1.006 1.435
C 2.026 -0.154 0.554
H -0.883 1.854 -1.253
C -0.355 0.679 0.475
O -2.699 -0.267 -0.927
H 3.426 1.404 1.075
H -1.148 -2.600 1.935
H -2.430 -1.077 -3.301
H -0.668 -1.188 -3.046
S 0.160 -2.048 -0.004
C -0.582 0.825 -1.033
H 2.651 -1.030 0.727
H 2.665 0.648 2.451
H 1.762 3.056 1.893
H 0.464 -0.688 1.910
H 0.338 0.648 -1.591
C 1.454 2.103 1.480

## CC(C)(C)CN, C5H13N

Frequencies (harmonic, cm-1): 110, 220, 254, 257, 270, 294, 334, 353, 395, 412, 511, 730, 856, 862, 926, 951, 954, 957, 1035, 1045, 1124, 1152, 1252, 1292, 1304, 1382, 1398, 1402, 1404, 1429, 1487, 1487, 1493, 1494, 1514, 1515, 1526, 1664, 3021, 3022, 3023, 3029, 3069, 3097, 3099, 3099, 3100, 3102, 3104, 3510, 3598
Zero-point energy: 4.830 eV
Entropy at 298.15 K (vibrations below 60 cm^-1 counted as 60): 352.8 J/(mol K)
Rotational constants (GHz): 4.366, 2.561, 2.556

19
CC(C)(C)CN
C 0.754 0.103 1.606
H 0.167 -0.581 -2.459
C 0.471 1.376 -0.516
H 0.493 0.981 2.198
C 0.462 -1.140 -0.511
H -2.003 0.189 -0.474
H 0.188 -2.009 0.093
H -1.754 1.023 1.055
H -1.789 -0.742 1.015
H 0.238 2.276 0.055
C 0.047 0.129 0.254
H 0.473 -0.784 2.176
H 1.546 1.369 -0.709
H 1.552 -1.150 -0.593
N -0.081 -1.345 -1.846
H 1.838 0.093 1.479
H -1.091 -1.390 -1.823
H -0.048 1.451 -1.472
C -1.463 0.148 0.473